## Computed bond lengths and angles of C[C@@H](c1ccccc1)S(N)(=O)=O (isolated molecules, atoms numbered as in the SMILES, hydrogens last)

| bond | length (Å) |
| --- | --- |
| C1-C2 | 1.526 |
| C2-C3 | 1.507 |
| C3:C4 | 1.396 |
| C4:C5 | 1.390 |
| C5:C6 | 1.391 |
| C6:C7 | 1.390 |
| C7:C8 | 1.390 |
| C2-S9 | 1.791 |
| S9-N10 | 1.644 |
| S9=O11 | 1.430 |
| S9=O12 | 1.430 |
| C8:C3 | 1.394 |
| C1-H13 | 1.088 |
| C1-H14 | 1.088 |
| C1-H15 | 1.088 |
| C2-H16 | 1.090 |
| C4-H17 | 1.080 |
| C5-H18 | 1.081 |
| C6-H19 | 1.081 |
| C7-H20 | 1.081 |
| C8-H21 | 1.082 |
| N10-H22 | 1.010 |
| N10-H23 | 1.009 |

| angle | value (degrees) |
| --- | --- |
| C1-C2-C3 | 114.3 |
| C1-C2-S9 | 107.9 |
| C3-C2-S9 | 111.3 |
| C2-C3-C4 | 121.5 |
| C2-C3-C8 | 119.5 |
| C4-C3-C8 | 119.0 |
| C3-C4-C5 | 120.3 |
| C4-C5-C6 | 120.3 |
| C5-C6-C7 | 119.7 |
| C6-C7-C8 | 119.9 |
| C7-C8-C3 | 120.7 |
| C2-S9-N10 | 102.5 |
| C2-S9-O11 | 108.1 |
| C2-S9-O12 | 107.9 |